## Isomers of C15H12ClFO (computed, isolated molecules, 298.15 K, ±1.2 kJ/mol)

isomer: enthalpy above the lowest of these (kJ/mol)
Fc1ccc(/C=C\OCc2ccc(Cl)cc2)cc1: 0
Fc1ccc(/C=C/OCc2ccc(Cl)cc2)cc1: 2